# Bond dissociation enthalpy by substituent (calculated, isolated molecules, 298.15 K, machine-learned potential, ±0.02 eV)

substituent	molecule	product	bond dissociation enthalpy (eV)
aminomethyl	NCCCCOS(=O)(=O)O	NCC[CH]COS(=O)(=O)O + [H]	4.228
hydroxymethyl	O=S(=O)(O)OCCCCO	O=S(=O)(O)OC[CH]CCO + [H]	4.248
mercapto	O=S(=O)(O)OCCCS	O=S(=O)(O)OC[CH]CS + [H]	4.255
H	CCCOS(=O)(=O)O	C[CH]COS(=O)(=O)O + [H]	4.318
ethynyl	C#CCCCOS(=O)(=O)O	C#CC[CH]COS(=O)(=O)O + [H]	4.336
carboxy	O=C(O)CCCOS(=O)(=O)O	O=C(O)C[CH]COS(=O)(=O)O + [H]	4.374
methoxycarbonyl	COC(=O)CCCOS(=O)(=O)O	COC(=O)C[CH]COS(=O)(=O)O + [H]	4.391

substituent	molecule	product	bond dissociation enthalpy (eV)
amino	CN(Cc1ccccc1)C(=O)CN	CN(Cc1ccccc1)C(=O)[CH]N + [H]	3.518
dimethylamino	CN(C)CC(=O)N(C)Cc1ccccc1	CN(C)[CH]C(=O)N(C)Cc1ccccc1 + [H]	3.646
mercapto	CN(Cc1ccccc1)C(=O)CS	CN(Cc1ccccc1)C(=O)[CH]S + [H]	3.670
acetamido	CC(=O)NCC(=O)N(C)Cc1ccccc1	CC(=O)N[CH]C(=O)N(C)Cc1ccccc1 + [H]	3.680
hydroxy	CN(Cc1ccccc1)C(=O)CO	CN(Cc1ccccc1)C(=O)[CH]O + [H]	3.699
phenyl	CN(Cc1ccccc1)C(=O)Cc1ccccc1	CN(Cc1ccccc1)C(=O)[CH]c1ccccc1 + [H]	3.818
methoxy	COCC(=O)N(C)Cc1ccccc1	CO[CH]C(=O)N(C)Cc1ccccc1 + [H]	3.898
formyl	CN(Cc1ccccc1)C(=O)CC=O	CN(Cc1ccccc1)C(=O)[CH]C=O + [H]	3.953
cyano	CN(Cc1ccccc1)C(=O)CC#N	CN(Cc1ccccc1)C(=O)[CH]C#N + [H]	3.987
carboxy	CN(Cc1ccccc1)C(=O)CC(=O)O	CN(Cc1ccccc1)C(=O)[CH]C(=O)O + [H]	4.035
acetyl	CC(=O)CC(=O)N(C)Cc1ccccc1	CC(=O)[CH]C(=O)N(C)Cc1ccccc1 + [H]	4.065
chloro	CN(Cc1ccccc1)C(=O)CCl	CN(Cc1ccccc1)C(=O)[CH]Cl + [H]	4.068
fluoro	CN(Cc1ccccc1)C(=O)CF	CN(Cc1ccccc1)C(=O)[CH]F + [H]	4.114
methoxycarbonyl	COC(=O)CC(=O)N(C)Cc1ccccc1	COC(=O)[CH]C(=O)N(C)Cc1ccccc1 + [H]	4.119
tert-butyl	CN(Cc1ccccc1)C(=O)CC(C)(C)C	CN(Cc1ccccc1)C(=O)[CH]C(C)(C)C + [H]	4.133
bromo	CN(Cc1ccccc1)C(=O)CBr	CN(Cc1ccccc1)C(=O)[CH]Br + [H]	4.138
aminomethyl	CN(Cc1ccccc1)C(=O)CCN	CN(Cc1ccccc1)C(=O)[CH]CN + [H]	4.206
H	CC(=O)N(C)Cc1ccccc1	[CH2]C(=O)N(C)Cc1ccccc1 + [H]	4.294
trifluoromethyl	CN(Cc1ccccc1)C(=O)CC(F)(F)F	CN(Cc1ccccc1)C(=O)[CH]C(F)(F)F + [H]	4.355
methylsulfonyl	CN(Cc1ccccc1)C(=O)CS(C)(=O)=O	CN(Cc1ccccc1)C(=O)[CH]S(C)(=O)=O + [H]	4.401

substituent	molecule	product	bond dissociation enthalpy (eV)
vinyl	C=CCC(O)CNC(C)=O	[CH2]C=C + CC(=O)NC[CH]O	3.062
phenyl	CC(=O)NCC(O)Cc1ccccc1	CC(=O)NC[CH]O + [CH2]c1ccccc1	3.224
ethynyl	C#CCC(O)CNC(C)=O	C#C[CH2] + CC(=O)NC[CH]O	3.241
methylthio	CSCC(O)CNC(C)=O	[CH2]SC + CC(=O)NC[CH]O	3.377
dimethylamino	CC(=O)NCC(O)CN(C)C	CC(=O)NC[CH]O + [CH2]N(C)C	3.397
acetamido	CC(=O)NCC(O)CNC(C)=O	[CH2]NC(C)=O + CC(=O)NC[CH]O	3.576
methoxy	COCC(O)CNC(C)=O	[CH2]OC + CC(=O)NC[CH]O	3.580
methoxycarbonyl	COC(=O)CC(O)CNC(C)=O	[CH2]C(=O)OC + CC(=O)NC[CH]O	3.601
isopropyl	CC(=O)NCC(O)CC(C)C	CC(=O)NC[CH]O + [CH2]C(C)C	3.619
methyl	CCC(O)CNC(C)=O	[CH2]C + CC(=O)NC[CH]O	3.634
ethyl	CCCC(O)CNC(C)=O	[CH2]CC + CC(=O)NC[CH]O	3.635
H	CC(=O)NCC(C)O	CC(=O)NC[CH]O + [CH3]	3.675
acetoxy	CC(=O)NCC(O)COC(C)=O	CC(=O)NC[CH]O + [CH2]OC(C)=O	3.685
carbamoyl	CC(=O)NCC(O)CC(N)=O	CC(=O)NC[CH]O + [CH2]C(N)=O	3.741
benzyl	CC(=O)NCC(O)CCc1ccccc1	CC(=O)NC[CH]O + [CH2]Cc1ccccc1	3.760
hydroxymethyl	CC(=O)NCC(O)CCO	CC(=O)NC[CH]O + [CH2]CO	3.774
nitro	CC(=O)NCC(O)C[N+](=O)[O-]	CC(=O)NC[CH]O + [CH2][N+](=O)[O-]	3.780
fluoro	CC(=O)NCC(O)CF	CC(=O)NC[CH]O + [CH2]F	3.785
aminomethyl	CC(=O)NCC(O)CCN	CC(=O)NC[CH]O + [CH2]CN	3.787
trifluoromethyl	CC(=O)NCC(O)CC(F)(F)F	CC(=O)NC[CH]O + [CH2]C(F)(F)F	3.818